# Bonds broken and formed, calculated (isolated molecules, 298.15 K, bond dissociation enthalpies in kJ/mol, ±2 kJ/mol)

CC(=O)OCC(=O)OCS + hydrogen sulfide, S -> CC(=O)S + O=C(CO)OCS; broken C-O in CC(=O)OCC(=O)OCS 427, S-H in hydrogen sulfide, S 380; formed C-S in CC(=O)S 310, O-H in O=C(CO)OCS 458; ΔH 807 - 768 = 39 kJ/mol